**Geometry and vibrations (computed, gas phase, Å, at the energy minimum)**

**C(=N/c1cncs1)/N1CN[C@]23CCCS[C@H]2CN[C@@H]13, C12H17N5S2**

36
C12H17N5S2
C -1.851 -0.838 -1.784
H -1.449 1.728 -0.881
H 1.359 -0.365 -0.594
H 0.160 -2.605 -3.295
C 0.477 -0.528 2.100
H 3.322 4.312 3.351
H -0.415 2.296 1.017
C -0.756 -0.187 -0.951
H -2.770 -0.257 -1.688
C -0.017 1.399 0.546
N -0.554 1.256 -0.827
H -0.201 2.097 3.656
H 0.961 0.332 -2.993
N -1.482 -1.959 0.382
H 2.037 -1.052 -2.804
C 0.605 -0.840 -1.221
C 0.842 2.247 3.426
H -3.045 -2.504 -1.003
H -2.274 -0.009 0.519
S -1.606 -0.987 -3.559
N -0.387 0.162 1.305
H 0.411 -1.480 -4.627
H 0.269 -1.592 2.131
S 3.271 1.916 2.799
C -1.309 -0.529 0.417
C 2.671 3.454 3.299
H 1.068 1.474 0.528
H -2.160 -2.272 1.063
N 1.460 -0.100 2.810
C 0.112 -1.554 -3.583
H 0.578 -1.891 -0.932
H -1.419 -2.970 -1.494
N 1.407 3.488 3.600
C 1.681 1.260 2.981
C 1.006 -0.714 -2.686
C -2.003 -2.188 -1.010

Frequencies (harmonic, cm-1): 27, 45, 48, 82, 117, 128, 164, 212, 220, 230, 255, 279, 292, 307, 347, 398, 418, 458, 468, 491, 538, 551, 572, 582, 620, 637, 642, 688, 702, 742, 749, 785, 801, 830, 845, 852, 859, 879, 889, 904, 922, 937, 968, 986, 994, 1004, 1022, 1034, 1063, 1076, 1098, 1123, 1134, 1148, 1158, 1170, 1204, 1216, 1224, 1232, 1250, 1266, 1279, 1298, 1323, 1328, 1335, 1336, 1343, 1377, 1382, 1386, 1399, 1418, 1427, 1452, 1457, 1470, 1476, 1487, 1498, 1520, 1526, 1538, 1680, 2920, 3042, 3044, 3052, 3060, 3063, 3076, 3093, 3106, 3108, 3111, 3128, 3158, 3220, 3228, 3509, 3541
Zero-point energy: 186.0 kcal/mol
Entropy at 298.15 K (vibrations below 60 cm^-1 counted as 60): 534.8 J/(mol K)
Rotational constants (GHz): 0.809, 0.166, 0.158

**C(=N/c1cncs1)/N1CN[C@]23CCCS[C@@H]2CN[C@@H]13, C12H17N5S2**

36
C12H17N5S2
S 0.868 1.271 3.601
H -3.444 1.111 -5.084
H -1.567 0.103 -0.939
N -0.665 1.168 0.673
H -0.712 -1.370 0.545
C 1.590 0.616 2.098
C 0.609 -0.893 -1.852
C 1.359 0.733 -0.221
H 1.522 -1.405 -1.560
C -1.284 -0.914 -3.238
H 1.893 -0.389 2.393
H -1.125 -1.881 2.939
H -0.469 2.155 0.795
H 3.372 0.712 -0.609
H -1.626 -0.263 2.464
N 0.497 0.373 -1.330
H 1.335 1.835 -0.236
C 2.846 1.109 1.361
S -1.288 0.654 -3.998
C 0.540 0.372 1.002
C -2.499 -1.505 -3.450
N -3.422 -0.770 -4.150
H -0.682 -0.177 4.678
H 0.777 -1.035 4.183
H -2.747 -2.496 -3.105
C -0.759 -0.895 2.645
C 0.011 -0.331 3.852
H 0.804 -1.757 1.353
N 2.719 0.344 0.074
H -1.134 1.780 -1.308
C -2.915 0.372 -4.505
H 2.839 2.190 1.182
C -0.004 -1.025 1.300
C -0.825 0.881 -0.783
H 3.757 0.836 1.885
N -0.173 -1.511 -2.658

Frequencies (harmonic, cm-1): 23, 44, 57, 81, 106, 141, 180, 205, 221, 252, 256, 290, 311, 338, 351, 411, 431, 464, 483, 507, 554, 561, 576, 592, 608, 618, 652, 664, 678, 725, 744, 780, 796, 824, 850, 854, 860, 874, 875, 901, 918, 956, 972, 976, 983, 1001, 1037, 1048, 1051, 1079, 1106, 1120, 1133, 1134, 1148, 1186, 1203, 1211, 1236, 1244, 1250, 1255, 1280, 1288, 1317, 1326, 1335, 1338, 1354, 1379, 1382, 1387, 1406, 1420, 1428, 1446, 1457, 1472, 1480, 1504, 1513, 1520, 1538, 1549, 1686, 2894, 3002, 3038, 3042, 3049, 3052, 3090, 3095, 3107, 3120, 3133, 3139, 3149, 3225, 3234, 3509, 3510
Zero-point energy: 186.1 kcal/mol
Entropy at 298.15 K (vibrations below 60 cm^-1 counted as 60): 531.6 J/(mol K)
Rotational constants (GHz): 0.785, 0.174, 0.162

**C(=N\c1cncs1)/N1CN[C@]23CCCS[C@H]2CN[C@H]13, C12H17N5S2**

36
C12H17N5S2
H 0.597 -0.749 -3.673
H -1.806 0.842 6.902
H -2.910 3.093 3.565
H -1.397 -1.839 -2.891
N -0.571 -2.190 -0.937
H 1.737 1.462 -2.144
H -1.337 0.168 -2.502
S -1.301 0.069 4.626
C 0.471 -0.141 -1.592
C -1.338 1.044 -0.687
H 1.397 1.391 -0.428
C 0.663 -1.194 -2.680
C -1.875 1.207 3.431
C -1.130 0.092 1.559
H -0.664 -0.698 2.154
N -1.757 1.094 2.060
H 2.948 -0.558 -0.187
C -2.470 2.253 4.079
N -2.488 2.196 5.450
S 2.214 -2.121 -2.525
C 2.984 0.080 -1.071
H -2.411 1.165 -0.816
H 3.423 -0.147 -3.177
H 4.341 -1.235 -2.137
H -1.500 -2.380 -0.596
C -0.034 -0.953 -0.379
H 3.750 0.838 -0.894
N -1.019 -0.068 0.220
C -0.478 -2.176 -2.398
N -0.691 0.705 -1.939
C 1.650 0.778 -1.297
C -1.912 1.110 5.863
H -0.253 -3.172 -2.780
H -0.942 1.967 -0.260
H 0.740 -1.176 0.356
C 3.371 -0.760 -2.275

Frequencies (harmonic, cm-1): 17, 21, 53, 84, 106, 127, 146, 160, 188, 219, 255, 316, 319, 321, 332, 345, 375, 391, 428, 488, 498, 540, 549, 588, 598, 610, 672, 694, 705, 731, 749, 782, 786, 820, 825, 848, 862, 875, 880, 901, 917, 930, 951, 970, 986, 1025, 1055, 1058, 1076, 1093, 1108, 1132, 1137, 1152, 1168, 1185, 1200, 1214, 1221, 1238, 1248, 1250, 1271, 1288, 1301, 1319, 1328, 1331, 1341, 1373, 1380, 1387, 1392, 1399, 1419, 1452, 1469, 1471, 1480, 1487, 1494, 1538, 1542, 1571, 1683, 2985, 3030, 3037, 3039, 3051, 3059, 3068, 3070, 3072, 3073, 3087, 3108, 3113, 3226, 3236, 3531, 3583
Zero-point energy: 185.3 kcal/mol
Entropy at 298.15 K (vibrations below 60 cm^-1 counted as 60): 544.1 J/(mol K)
Rotational constants (GHz): 0.803, 0.138, 0.135

**C[C@H](C[C@H]1CO1)OC(=O)CC#N, C8H11NO3**

23
C8H11NO3
H -3.211 -1.651 -0.706
C 2.911 -0.036 1.670
C -2.048 -2.307 0.897
H -3.711 -1.022 0.865
H 3.203 -0.731 2.445
H -1.184 1.782 -2.120
O -0.828 -0.280 -0.413
H 1.050 -1.096 1.224
N -1.407 -3.115 1.418
C 1.460 0.293 -0.439
O -2.531 1.102 0.114
H 0.007 0.639 -2.774
C 1.660 -0.244 0.947
C -0.168 1.407 -2.022
O 1.755 0.752 1.972
C 0.063 0.846 -0.638
H 3.715 0.506 1.188
H 1.643 -0.495 -1.173
H -0.159 1.592 0.125
H 2.175 1.097 -0.619
C -2.064 0.003 -0.010
H 0.521 2.231 -2.202
C -2.850 -1.272 0.251

Frequencies (harmonic, cm-1): 27, 36, 59, 73, 111, 136, 167, 202, 238, 297, 319, 347, 380, 438, 471, 488, 538, 597, 711, 789, 840, 881, 907, 932, 955, 968, 980, 986, 1045, 1095, 1146, 1152, 1166, 1174, 1194, 1220, 1276, 1291, 1302, 1318, 1327, 1397, 1399, 1421, 1459, 1461, 1471, 1498, 1510, 1537, 1807, 2307, 3043, 3047, 3076, 3090, 3102, 3112, 3127, 3142, 3146, 3148, 3208
Zero-point energy: 115.9 kcal/mol
Entropy at 298.15 K (vibrations below 60 cm^-1 counted as 60): 472.1 J/(mol K)
Rotational constants (GHz): 1.113, 0.684, 0.496

**C[C@H](C[C@@H]1CO1)OC(=O)CC#N, C8H11NO3**

23
C8H11NO3
C -0.703 1.316 -0.552
H 0.977 1.776 -2.729
N 0.040 -4.251 0.069
H -0.960 0.847 -1.504
C 0.762 1.641 -0.543
H 2.209 -2.450 1.476
O -0.406 -0.848 0.445
C 1.515 -2.183 0.685
C -2.598 0.049 0.528
H -1.273 2.245 -0.470
H 1.144 2.102 0.362
C 0.738 -0.958 1.120
C 0.682 -3.329 0.334
H -2.861 -0.626 1.339
O 1.153 -0.179 1.936
H 2.381 2.486 -1.780
C -1.130 0.398 0.582
H -2.836 -0.435 -0.418
H 2.090 -1.876 -0.191
H -0.863 0.833 1.544
O 1.635 0.630 -1.066
H -3.198 0.953 0.618
C 1.500 1.859 -1.784

Frequencies (harmonic, cm-1): 24, 69, 86, 92, 113, 138, 168, 209, 243, 275, 350, 354, 390, 412, 472, 490, 520, 589, 704, 791, 856, 867, 910, 929, 954, 968, 981, 999, 1051, 1087, 1122, 1164, 1168, 1177, 1195, 1225, 1273, 1293, 1306, 1314, 1328, 1387, 1406, 1426, 1457, 1458, 1470, 1496, 1508, 1536, 1801, 2308, 3038, 3050, 3071, 3084, 3099, 3114, 3132, 3141, 3145, 3146, 3210
Zero-point energy: 116.0 kcal/mol
Entropy at 298.15 K (vibrations below 60 cm^-1 counted as 60): 464.6 J/(mol K)
Rotational constants (GHz): 1.225, 0.693, 0.564

**C=CO[C@H](/C=C\CC)CC, C9H16O**

26
C9H16O
H 0.302 0.266 -1.149
H 1.748 -2.271 -0.314
C 2.511 1.539 -0.916
H -0.697 -2.360 0.246
C 1.016 -1.745 -0.930
C -1.580 0.934 0.784
O 2.335 0.199 -0.842
H -2.714 -0.913 0.770
C 1.021 -0.277 -0.531
C 0.740 -0.093 0.930
H -1.433 0.951 -0.295
C -0.357 -2.383 -0.788
C -2.825 0.113 1.118
H -3.712 0.538 0.650
C 1.616 2.509 -0.723
H 1.539 -0.442 1.576
H 3.535 1.762 -1.181
H -1.744 1.968 1.098
H -0.336 -3.421 -1.114
H 1.361 -1.809 -1.962
H -2.993 0.084 2.194
H 0.594 2.334 -0.432
C -0.365 0.409 1.485
H 1.944 3.529 -0.848
H -1.097 -1.858 -1.395
H -0.410 0.438 2.569

Frequencies (harmonic, cm-1): 50, 64, 83, 120, 143, 152, 190, 218, 249, 268, 294, 380, 390, 441, 526, 591, 623, 709, 763, 792, 802, 827, 875, 920, 954, 985, 994, 1006, 1027, 1042, 1077, 1099, 1111, 1171, 1188, 1237, 1262, 1289, 1302, 1329, 1336, 1357, 1369, 1387, 1412, 1417, 1445, 1450, 1492, 1499, 1505, 1507, 1514, 1518, 1678, 1715, 3030, 3037, 3040, 3041, 3048, 3088, 3091, 3113, 3117, 3122, 3126, 3132, 3156, 3181, 3201, 3277
Zero-point energy: 145.7 kcal/mol
Entropy at 298.15 K (vibrations below 60 cm^-1 counted as 60): 452.0 J/(mol K)
Rotational constants (GHz): 1.536, 0.953, 0.667